# Computed bond strengths (isolated molecules, 298.15 K, machine-learned potential, ±3 kJ/mol)

## COC(=O)c1cccc2c(NN)cccc12

bond,radicals formed,bond dissociation enthalpy (kJ/mol)
N-N,COC(=O)c1cccc2c([NH])cccc12 + amino radical ([NH2]),207
N-H,COC(=O)c1cccc2c([N]N)cccc12 + hydrogen atom ([H]),307
N-H,COC(=O)c1cccc2c(N[NH])cccc12 + hydrogen atom ([H]),341
C-N,COC(=O)c1cccc2[c]cccc12 + [NH]N,349
C-O,methyl radical ([CH3]) + NNc1cccc2c(C([O])=O)cccc12,360
C-O,methoxy radical (C[O]) + NNc1cccc2c([C]=O)cccc12,410
C-H,[CH2]OC(=O)c1cccc2c(NN)cccc12 + hydrogen atom ([H]),414
C-C,CO[C]=O + NNc1cccc2[c]cccc12,438
C-H,COC(=O)c1cc[c]c2c(NN)cccc12 + hydrogen atom ([H]),463
C-H,COC(=O)c1cccc2c(NN)c[c]cc12 + hydrogen atom ([H]),470
C-H,COC(=O)c1cccc2c(NN)[c]ccc12 + hydrogen atom ([H]),471
C-H,COC(=O)c1cccc2c(NN)cc[c]c12 + hydrogen atom ([H]),473
C-H,COC(=O)c1[c]ccc2c(NN)cccc12 + hydrogen atom ([H]),473
C-H,COC(=O)c1c[c]cc2c(NN)cccc12 + hydrogen atom ([H]),474

## COC(=O)c1cccc2c1CCCC2

bond,radicals formed,bond dissociation enthalpy (kJ/mol)
C-H,COC(=O)c1cccc2c1[CH]CCC2 + hydrogen atom ([H]),358
C-O,methyl radical ([CH3]) + [O]C(=O)c1cccc2c1CCCC2,359
C-H,COC(=O)c1cccc2c1CCC[CH]2 + hydrogen atom ([H]),360
C-O,methoxy radical (C[O]) + O=[C]c1cccc2c1CCCC2,411
C-H,COC(=O)c1cccc2c1C[CH]CC2 + hydrogen atom ([H]),414
C-H,[CH2]OC(=O)c1cccc2c1CCCC2 + hydrogen atom ([H]),414
C-H,COC(=O)c1cccc2c1CC[CH]C2 + hydrogen atom ([H]),414
C-C,CO[C]=O + [c]1cccc2c1CCCC2,440
C-H,COC(=O)c1cc[c]c2c1CCCC2 + hydrogen atom ([H]),469
C-H,COC(=O)c1c[c]cc2c1CCCC2 + hydrogen atom ([H]),473
C-H,COC(=O)c1[c]ccc2c1CCCC2 + hydrogen atom ([H]),473

## COC(=O)c1cccc2cc(C(=O)O)ccc12

bond,radicals formed,bond dissociation enthalpy (kJ/mol)
C-O,methyl radical ([CH3]) + [O]C(=O)c1cccc2cc(C(=O)O)ccc12,363
C-O,methoxy radical (C[O]) + O=[C]c1cccc2cc(C(=O)O)ccc12,412
C-H,[CH2]OC(=O)c1cccc2cc(C(=O)O)ccc12 + hydrogen atom ([H]),415
C-C,CO[C]=O + O=C(O)c1ccc2[c]cccc2c1,441
C-C,COC(=O)c1cccc2c[c]ccc12 + O=[C]O,448
C-O,COC(=O)c1cccc2cc([C]=O)ccc12 + hydroxyl radical ([OH]),458
O-H,COC(=O)c1cccc2cc(C([O])=O)ccc12 + hydrogen atom ([H]),458
C-H,COC(=O)c1cccc2cc(C(=O)O)c[c]c12 + hydrogen atom ([H]),471
C-H,COC(=O)c1[c]ccc2cc(C(=O)O)ccc12 + hydrogen atom ([H]),473
C-H,COC(=O)c1cc[c]c2cc(C(=O)O)ccc12 + hydrogen atom ([H]),474
C-H,COC(=O)c1c[c]cc2cc(C(=O)O)ccc12 + hydrogen atom ([H]),474
C-H,COC(=O)c1cccc2cc(C(=O)O)[c]cc12 + hydrogen atom ([H]),476
C-H,COC(=O)c1cccc2[c]c(C(=O)O)ccc12 + hydrogen atom ([H]),478